# Reaction thermochemistry, computed (gas phase, 298.15 K, ±3 kJ/mol)

reaction                                                                     type             heat of reaction (kJ/mol)  ΔG (kJ/mol)
CC(C)(C=O)CC(F)(F)F + NO (hydroxylamine) = CC(C)(C=NO)CC(F)(F)F + O (water)  oxime formation  -50.7                      -44.2